Conformers of O=C(CC(O)(O)C1CC1)[C@H]1CCC[C@H]2CCCN[C@@H]21 (calculated, gas phase, atoms numbered as in the SMILES, hydrogens last, from a machine-learned potential, ±0.004 eV)

conformer,shape,energy above the lowest (eV)
1,O1-C2-C3-C4 -110°; C2-C3-C4-O5 47°; C3-C4-O5-H22 -65°; C3-C4-O6-H23 -167°; C3-C4-C7-C8 -88°; C2 on C10 equatorial; C15 on C14 equatorial; N18 on C19 equatorial; C13 on C14 equatorial; C10 on C19 equatorial; hydrogen bond O5-H···N18 1.88 Å,0.000
2,O1-C2-C3-C4 -45°; C2-C3-C4-O5 60°; C3-C4-O5-H22 -41°; C3-C4-O6-H23 176°; C3-C4-C7-C8 -154°; C2 on C10 equatorial; C15 on C14 equatorial; N18 on C19 equatorial; C13 on C14 equatorial; C10 on C19 equatorial; hydrogen bond O5-H···O1 1.87 Å,0.078
3,O1-C2-C3-C4 61°; C2-C3-C4-O5 57°; C3-C4-O5-H22 -177°; C3-C4-O6-H23 37°; C3-C4-C7-C8 154°; C2 on C10 equatorial; C15 on C14 equatorial; N18 on C19 equatorial; C13 on C14 equatorial; C10 on C19 equatorial; hydrogen bond O6-H···O1 1.93 Å,0.110
4,O1-C2-C3-C4 61°; C2-C3-C4-O5 57°; C3-C4-O5-H22 -177°; C3-C4-O6-H23 37°; C3-C4-C7-C8 153°; C2 on C10 equatorial; C15 on C14 equatorial; N18 on C19 equatorial; C13 on C14 equatorial; C10 on C19 equatorial; hydrogen bond O6-H···O1 1.92 Å,0.111
5,O1-C2-C3-C4 -8°; C2-C3-C4-O5 47°; C3-C4-O5-H22 -51°; C3-C4-O6-H23 179°; C3-C4-C7-C8 -157°; C2 on C10 equatorial; C15 on C14 equatorial; N18 on C19 equatorial; C13 on C14 equatorial; C10 on C19 equatorial; hydrogen bond O5-H···O1 1.89 Å,0.180